Enthalpies of isomers, calculated (gas phase, 298.15 K)

C10H9NO (±2 kJ/mol)

{"isomer": "N#C[C@H]1CCC=C1c1ccco1", "enthalpy_above_the_lowest_of_these_kj_per_mol": 0}
{"isomer": "N#CC1=CCC[C@H]1c1ccco1", "enthalpy_above_the_lowest_of_these_kj_per_mol": 9}
{"isomer": "N#Cc1ccc([C@H]2CCO2)cc1", "enthalpy_above_the_lowest_of_these_kj_per_mol": 14}
{"isomer": "O=C[C@H]1C=C(c2ccncc2)C1", "enthalpy_above_the_lowest_of_these_kj_per_mol": 59}
{"isomer": "CC(=O)[C@H]1C=C1c1ccncc1", "enthalpy_above_the_lowest_of_these_kj_per_mol": 118}
{"isomer": "C1=C([C@H]2CO2)[C@H]1c1ccncc1", "enthalpy_above_the_lowest_of_these_kj_per_mol": 253}

C5H7NO2 (±0.8 kJ/mol)

{"isomer": "CC(=O)N/C=C\\C=O", "enthalpy_above_the_lowest_of_these_kj_per_mol": 0}
{"isomer": "CC(=O)N/C=C/C=O", "enthalpy_above_the_lowest_of_these_kj_per_mol": 17}

C14H21NO (±3 kJ/mol)

{"isomer": "CCCC(=O)Nc1ccccc1C(C)(C)C", "enthalpy_above_the_lowest_of_these_kj_per_mol": 0}
{"isomer": "CC[C@H](COC)c1cc(NC)cc2c1CC2", "enthalpy_above_the_lowest_of_these_kj_per_mol": 213}

C6H9NO2 (±0.8 kJ/mol)

{"isomer": "O=[N+]([O-])[C@@H]1[C@H]2CCC[C@H]21", "enthalpy_above_the_lowest_of_these_kj_per_mol": 0}
{"isomer": "O=[N+]([O-])[C@H]1[C@H]2CCC[C@H]21", "enthalpy_above_the_lowest_of_these_kj_per_mol": 18}

C10H11N5 (±3 kJ/mol)

{"isomer": "c1ncc2nc3c(nc2n1)NCCCC3", "enthalpy_above_the_lowest_of_these_kj_per_mol": 0}
{"isomer": "Cc1nn(CC#N)c2c(C)cc(N)nc12", "enthalpy_above_the_lowest_of_these_kj_per_mol": 46}
{"isomer": "NC/C(=C/c1ccccn1)c1ncn[nH]1", "enthalpy_above_the_lowest_of_these_kj_per_mol": 67}
{"isomer": "c1nc2c(c3cnnnc13)NCCCC2", "enthalpy_above_the_lowest_of_these_kj_per_mol": 199}
{"isomer": "c1nnnc2c3c(nnc12)CCCCC3", "enthalpy_above_the_lowest_of_these_kj_per_mol": 272}

C2H6SSi (±0.9 kJ/mol)

{"isomer": "[SiH3]/C=C/S", "enthalpy_above_the_lowest_of_these_kj_per_mol": 0}
{"isomer": "[SiH3]CC=S", "enthalpy_above_the_lowest_of_these_kj_per_mol": 0}
{"isomer": "[SiH3][C@H]1CS1", "enthalpy_above_the_lowest_of_these_kj_per_mol": 3}
{"isomer": "CC([SiH3])=S", "enthalpy_above_the_lowest_of_these_kj_per_mol": 8}